**Calculated geometry (gas phase, Å, at the energy minimum)**

**COc1ccc(CC(=S)CCO)cc1, C11H14O2S**

28
C11H14O2S
H 2.01 -1.08 3.16
O 3.52 -1.46 1.08
C -1.23 1.52 -0.61
C -0.84 -0.42 -1.98
H 2.96 0.45 1.38
H -0.64 -2.28 -0.94
H -1.27 -1.00 2.52
S 1.05 -3.46 1.66
C 2.49 -0.50 1.15
H -2.20 3.30 -2.50
C -1.04 0.96 -1.86
C 0.53 -1.93 1.89
C 1.46 -0.81 2.26
O -1.05 1.65 -3.03
H 1.97 -0.40 0.20
H -1.19 3.42 -3.96
C -0.99 -0.66 0.43
H -0.70 -0.84 -2.96
H 0.88 0.09 2.45
C -1.20 0.70 0.53
H -1.35 1.15 1.50
H -0.44 3.51 -2.35
C -0.91 -1.55 1.65
H 3.11 -2.33 1.09
H -1.40 2.58 -0.49
H -1.50 -2.45 1.52
C -1.23 3.05 -2.94
C -0.81 -1.22 -0.85

Rotational constants (GHz): 1.155, 0.309, 0.289

**O=C(O)[C@H]1C[N@]1CF, C4H6FNO2**

14
C4H6FNO2
N -0.48 -0.07 0.45
C 0.53 0.12 -0.58
H -0.28 1.93 0.55
O 0.34 2.43 -0.01
C 0.88 -0.48 0.74
H 1.10 -1.54 0.73
H -1.86 -1.41 1.21
C 0.89 1.55 -0.86
H -2.26 -0.69 -0.39
O 1.63 1.88 -1.74
C -1.47 -1.09 0.25
F -0.96 -2.21 -0.39
H 1.40 0.11 1.47
H 0.53 -0.53 -1.44

Rotational constants (GHz): 4.726, 1.198, 1.123

**O=C(O)[C@H]1C[N@@]1CF, C4H6FNO2**

14
C4H6FNO2
C 0.70 -0.24 -1.54
C -0.09 1.54 -0.06
H -1.90 0.35 0.49
C -0.13 -0.66 1.22
H 1.49 -0.40 -0.82
F 0.22 -1.48 -1.91
H 1.06 0.26 -2.44
H -0.48 -2.06 2.40
N -0.42 0.53 -1.04
O 1.07 -0.76 1.35
H -0.62 2.47 -0.15
C -0.83 0.32 0.36
H 0.94 1.60 0.29
O -1.00 -1.45 1.86

Rotational constants (GHz): 2.926, 1.725, 1.403

**CC(=O)OCC(=N)OC[S@](C)=O, C6H11NO4S**

23
C6H11NO4S
H -0.35 -0.96 -1.83
O 1.06 -1.65 0.02
H 3.91 -0.58 -0.39
C -0.19 0.89 -0.80
N 0.50 1.73 -0.15
C 1.92 -1.22 -0.72
H 1.47 1.68 -0.45
H 3.56 -2.24 0.14
S -1.70 1.14 2.12
H 0.15 0.40 -2.86
H -1.78 2.63 0.27
O 1.64 -0.37 -1.74
C -1.95 -0.63 1.90
H -3.17 1.48 0.32
C 3.38 -1.50 -0.63
O -1.52 0.76 -0.60
H -2.92 -0.80 1.45
C -2.09 1.59 0.39
O -2.88 1.66 2.85
H -1.14 -1.04 1.30
C 0.26 -0.06 -1.88
H 3.75 -1.85 -1.59
H -1.92 -1.06 2.90

Rotational constants (GHz): 1.659, 0.430, 0.388

**C#CC[C@H]1C[C@H]1CCO, C8H12O**

21
C8H12O
C 1.45 -1.40 -0.35
O -2.00 2.08 -1.21
H -1.49 -0.53 0.85
C 1.12 -2.39 0.68
H 2.19 0.20 0.94
C 0.15 0.76 0.38
H 0.75 -1.50 -1.18
H 0.61 -3.88 2.31
H 2.44 -1.62 -0.76
H 1.68 2.07 -0.62
H -2.36 1.78 0.81
C -2.26 1.21 -0.12
H -3.22 0.76 -0.33
H 0.82 0.91 -1.73
H 0.13 1.42 1.24
C 0.85 -3.18 1.55
C -1.19 0.15 0.05
C 1.11 1.16 -0.72
H -1.13 -0.43 -0.87
C 1.44 0.01 0.19
H -1.10 2.41 -1.10

Rotational constants (GHz): 3.003, 0.880, 0.742

**C#CC[C@H]1C[C@@H]1CCO, C8H12O**

21
C8H12O
H 0.63 0.77 1.27
C -0.90 -2.02 0.92
C -1.61 -0.76 1.10
H -1.52 2.00 1.44
H -1.42 -0.39 2.11
O 1.32 -1.05 -1.54
H 2.67 0.38 -1.92
C 1.99 0.11 -1.11
C -1.18 1.73 0.45
H 2.60 -0.10 -0.22
C 1.06 1.28 -0.82
H 1.66 2.16 -0.61
H 0.47 1.49 -1.72
C 0.13 1.00 0.33
H 0.25 -3.94 0.54
H -2.69 -0.93 1.03
C -0.28 -3.04 0.72
H -1.38 0.02 -0.93
H 0.80 -1.40 -0.81
C -1.16 0.27 0.10
H -1.43 2.44 -0.32

Rotational constants (GHz): 1.856, 1.472, 0.887